Computed conformers (gas phase, atoms numbered as in the SMILES, hydrogens last, machine-learned potential, ±0.4 kJ/mol):

C=C[C@@H](NC(C)=O)[S@](C)=O

conformer,shape,energy above the lowest (kJ/mol)
1,C1-C2-C3-N4 125°; C2-C3-N4-C5 -147°; C3-N4-C5-C6 -172°; C2-C3-S8-C9 59°,0.00
2,C1-C2-C3-N4 119°; C2-C3-N4-C5 -105°; C3-N4-C5-C6 177°; C2-C3-S8-C9 50°,0.25
3,C1-C2-C3-N4 156°; C2-C3-N4-C5 -68°; C3-N4-C5-C6 -167°; C2-C3-S8-C9 -51°; hydrogen bond N4-H···O10 2.10 Å,2.52
4,C1-C2-C3-N4 -3°; C2-C3-N4-C5 -82°; C3-N4-C5-C6 -168°; C2-C3-S8-C9 -52°; hydrogen bond N4-H···O10 2.08 Å,4.81
5,C1-C2-C3-N4 -47°; C2-C3-N4-C5 -150°; C3-N4-C5-C6 -173°; C2-C3-S8-C9 54°,6.04

C=C[C@@H](OC(F)(F)F)[S@@](C)=O

conformer,shape,energy above the lowest (kJ/mol)
1,C1-C2-C3-O4 5°; C2-C3-O4-C5 -130°; C3-O4-C5-F6 -179°; C2-C3-S9-C10 -60°,0.00
2,C1-C2-C3-O4 162°; C2-C3-O4-C5 -128°; C3-O4-C5-F6 62°; C2-C3-S9-C10 -53°,3.46
3,C1-C2-C3-O4 128°; C2-C3-O4-C5 -106°; C3-O4-C5-F6 178°; C2-C3-S9-C10 -170°,8.96
4,C1-C2-C3-O4 -17°; C2-C3-O4-C5 -108°; C3-O4-C5-F6 -62°; C2-C3-S9-C10 58°,10.04
5,C1-C2-C3-O4 -115°; C2-C3-O4-C5 -103°; C3-O4-C5-F6 178°; C2-C3-S9-C10 -176°,17.41

C=C[C@@H](OC)[S@@](C)=O

conformer,shape,energy above the lowest (kJ/mol)
1,C1-C2-C3-O4 -3°; C2-C3-O4-C5 -92°; C2-C3-S6-C7 -64°,0.00
2,C1-C2-C3-O4 158°; C2-C3-O4-C5 -77°; C2-C3-S6-C7 -56°,3.07
3,C1-C2-C3-O4 -14°; C2-C3-O4-C5 -151°; C2-C3-S6-C7 61°,3.18
4,C1-C2-C3-O4 126°; C2-C3-O4-C5 -68°; C2-C3-S6-C7 -168°,9.53
5,C1-C2-C3-O4 -124°; C2-C3-O4-C5 54°; C2-C3-S6-C7 -178°,10.73